**Chain link cut from potassium bromide, K21Br21, heated, 1.5 ps at each temperature, computed**

{"temperature (K)": "300", "bonds left from before heating": "100%", "pieces": "1", "outcome": "bends but holds"}
{"temperature (K)": "700", "bonds left from before heating": "98%", "pieces": "1", "outcome": "bends but holds"}
{"temperature (K)": "1100", "bonds left from before heating": "88%", "pieces": "1", "outcome": "bends but holds"}
{"temperature (K)": "1600", "bonds left from before heating": "69%", "pieces": "1", "outcome": "loses its order"}
{"temperature (K)": "2200", "bonds left from before heating": "48%", "pieces": "2", "outcome": "loses its order and sheds a piece"}

Pieces at the end of 2200 K: K20Br20 and KBr

Relaxed (Å):
K -7.38 -1.85 -2.71
Br -7.33 -1.32 0.47
Br -9.69 0.22 -3.17
K -9.56 0.78 -0.14
Br -5.03 -3.92 -2.44
K -4.87 -3.34 0.74
K -2.73 -1.65 -2.75
Br -2.72 -1.00 0.43
Br -5.18 0.41 -3.24
K -5.18 1.03 -0.04
K -7.57 2.49 -3.62
Br -7.60 3.17 -0.46
Br -5.42 4.80 -4.22
K -5.48 5.40 -1.08
K -2.72 -5.88 -1.92
Br -2.55 -5.42 1.07
K -3.04 2.71 -3.68
Br -3.07 3.42 -0.53
K -4.06 7.64 -4.56
Br -3.38 7.70 -1.44
Br -1.90 9.62 -5.25
K -1.01 9.65 -2.35
Br -0.33 -3.90 -2.48
K -0.28 -3.15 0.85
Br -0.66 0.68 -3.35
K -0.61 1.36 -0.21
K -1.15 5.92 0.07
Br 0.90 8.28 -0.33
K 2.01 -5.75 -1.47
Br 2.40 -4.81 1.39
K 1.86 -1.32 -3.19
Br 1.81 -0.69 0.04
K 3.14 6.22 0.04
Br 1.22 3.82 0.74
K 6.16 -1.83 -3.58
Br 4.07 -3.83 -2.67
Br 4.25 0.20 -4.82
K 4.30 -2.61 0.29
K 5.72 2.25 -3.06
Br 6.01 -0.14 -0.92
Br 5.34 4.26 -0.80
K 3.73 1.83 0.43